Relaxed molecules, computed positions (Å). Atoms in the order of the SMILES, hydrogens last

atom,x (Å),y (Å),z (Å)
C1,-0.145,-3.259,0.187
O2,-0.281,-1.999,-0.433
C3,-1.358,-1.266,0.104
C4,-1.475,0.031,-0.676
C5,-1.655,-0.336,-2.144
O6,-2.604,-0.883,-2.645
N7,-0.500,0.034,-2.803
C8,0.452,0.632,-1.992
O9,1.576,0.900,-2.333
C10,-0.218,0.921,-0.658
C11,0.715,0.811,0.526
C12,0.211,1.310,1.903
C13,1.626,1.868,2.166
C14,1.871,1.831,0.642
H15,0.701,-3.757,-0.277
H16,0.043,-3.152,1.259
H17,-1.045,-3.863,0.043
H18,-2.292,-1.831,-0.003
H19,-1.193,-1.063,1.168
H20,-2.364,0.557,-0.331
H21,-0.318,-0.219,-3.761
H22,-0.541,1.966,-0.731
H23,1.103,-0.204,0.606
H24,-0.512,2.117,1.776
H25,-0.193,0.580,2.602
H26,1.707,2.827,2.672
H27,2.246,1.138,2.685
H28,2.846,1.528,0.274
H29,1.597,2.776,0.173

Bonds of each atom but hydrogen, with their lengths:
C1: O2 1.411, H15 1.086, H16 1.094, H17 1.093
O2: C1 1.411, C3 1.409
C3: O2 1.409, C4 1.518, H18 1.097, H19 1.096
C4: C3 1.518, C5 1.524, C10 1.540, H20 1.089
C5: C4 1.524, O6 1.204, N7 1.380
O6: C5 1.204
N7: C5 1.380, C8 1.386, H21 1.007
C8: N7 1.386, O9 1.205, C10 1.521
O9: C8 1.205
C10: C4 1.540, C8 1.521, C11 1.511, H22 1.096
C11: C10 1.511, C12 1.549, C14 1.546, H23 1.090
C12: C11 1.549, C13 1.544, H24 1.091, H25 1.088
C13: C12 1.544, C14 1.544, H26 1.087, H27 1.089
C14: C11 1.546, C13 1.544, H28 1.085, H29 1.090

Double bonds: C5=O6, C8=O9

SMILES: COC[C@@H]1C(=O)NC(=O)[C@@H]1C1CCC1


atom,x (Å),y (Å),z (Å)
C1,-3.531,0.146,2.931
O2,-3.375,0.199,1.528
C3,-2.130,0.486,1.060
C4,-1.024,0.748,1.861
C5,0.202,1.034,1.262
C6,0.361,1.064,-0.120
C7,1.702,1.351,-0.684
C8,1.908,1.871,-2.081
C9,2.360,0.480,-1.749
C10,1.670,-0.688,-2.362
C11,1.315,-1.807,-1.724
C12,1.510,-2.085,-0.268
N13,0.233,-2.488,0.325
C14,-0.767,0.799,-0.906
C15,-1.994,0.515,-0.329
H16,-2.896,-0.625,3.371
H17,-4.573,-0.101,3.107
H18,-3.302,1.109,3.391
H19,-1.098,0.738,2.938
H20,1.055,1.236,1.896
H21,2.396,1.735,0.053
H22,1.028,1.961,-2.702
H23,2.650,2.641,-2.230
H24,3.428,0.362,-1.614
H25,1.464,-0.618,-3.425
H26,0.817,-2.593,-2.280
H27,2.202,-2.925,-0.161
H28,1.969,-1.219,0.218
H29,0.369,-2.746,1.294
H30,-0.400,-1.696,0.323
H31,-0.692,0.805,-1.983
H32,-2.861,0.308,-0.938

Bonds of each atom but hydrogen, with their lengths:
C1: O2 1.413, H16 1.091, H17 1.085, H18 1.092
O2: C1 1.413, C3 1.361
C3: O2 1.361, C4 1.390, C15 1.396
C4: C3 1.390, C5 1.394, H19 1.080
C5: C4 1.394, C6 1.391, H20 1.082
C6: C5 1.391, C7 1.483, C14 1.400
C7: C6 1.483, C8 1.505, C9 1.525, H21 1.083
C8: C7 1.505, C9 1.500, H22 1.081, H23 1.080
C9: C7 1.525, C8 1.500, C10 1.489, H24 1.083
C10: C9 1.489, C11 1.336, H25 1.085
C11: C10 1.336, C12 1.495, H26 1.084
C12: C11 1.495, N13 1.465, H27 1.094, H28 1.094
N13: C12 1.465, H29 1.012, H30 1.014
C14: C6 1.400, C15 1.385, H31 1.080
C15: C3 1.396, C14 1.385, H32 1.080

Double bond: C10=C11
Aromatic bonds: C3:C4, C3:C15, C4:C5, C5:C6, C6:C14, C14:C15

C10=C11 Z: C9 and C12 on the same side

SMILES: COc1ccc([C@@H]2C[C@@H]2/C=C\CN)cc1